Conformers, computed (isolated molecules, atoms numbered as in the SMILES, hydrogens last, ±0.4 kJ/mol):

c1cnnc(OC[C@@]23CCCC[C@@]2(Oc2nccs2)SCOC3)c1

conformer: shape | ΔE (kJ/mol)
1: N4-C5-O6-C7 4°; C5-O6-C7-C8 -176°; O6-C7-C8-C9 58°; C12-C13-O14-C15 69°; C13-O14-C15-N16 -39°; C7 on C8 axial; C23 on C8 equatorial; O14 on C13 axial; S20 on C13 equatorial; C7 on C8 axial; C9 on C8 equatorial; C12 on C13 equatorial; O14 on C13 axial | 0.0
2: N4-C5-O6-C7 -2°; C5-O6-C7-C8 176°; O6-C7-C8-C9 -60°; C12-C13-O14-C15 66°; C13-O14-C15-N16 -31°; C7 on C8 axial; C23 on C8 equatorial; O14 on C13 axial; S20 on C13 equatorial; C7 on C8 axial; C9 on C8 equatorial; C12 on C13 equatorial; O14 on C13 axial | 12.1
3: N4-C5-O6-C7 -8°; C5-O6-C7-C8 108°; O6-C7-C8-C9 -59°; C12-C13-O14-C15 49°; C13-O14-C15-N16 -131°; C7 on C8 axial; C23 on C8 equatorial; O14 on C13 axial; S20 on C13 equatorial; C7 on C8 axial; C9 on C8 equatorial; C12 on C13 equatorial; O14 on C13 axial | 13.9
4: N4-C5-O6-C7 -3°; C5-O6-C7-C8 180°; O6-C7-C8-C9 -63°; C12-C13-O14-C15 77°; C13-O14-C15-N16 113°; C7 on C8 axial; C23 on C8 equatorial; O14 on C13 axial; S20 on C13 equatorial; C7 on C8 axial; C9 on C8 equatorial; C12 on C13 equatorial; O14 on C13 axial | 14.9

c1cnnc(OC[C@@]23CCCC[C@]2(Oc2nccs2)SCOC3)c1

1: N4-C5-O6-C7 -4°; C5-O6-C7-C8 106°; O6-C7-C8-C9 49°; C12-C13-O14-C15 -70°; C13-O14-C15-N16 39°; C7 on C8 axial; C23 on C8 equatorial; O14 on C13 equatorial; S20 on C13 axial; C7 on C8 equatorial; C9 on C8 axial; C12 on C13 equatorial; O14 on C13 axial | 0.0
2: N4-C5-O6-C7 -178°; C5-O6-C7-C8 180°; O6-C7-C8-C9 55°; C12-C13-O14-C15 -70°; C13-O14-C15-N16 52°; C7 on C8 axial; C23 on C8 equatorial; O14 on C13 equatorial; S20 on C13 axial; C7 on C8 equatorial; C9 on C8 axial; C12 on C13 equatorial; O14 on C13 axial | 12.8
3: N4-C5-O6-C7 -7°; C5-O6-C7-C8 117°; O6-C7-C8-C9 46°; C12-C13-O14-C15 -74°; C13-O14-C15-N16 47° | 30.7

c1cnnc(OC[C@@H]2CC[C@@H]3CCN[C@H]3CC2)c1

1: N4-C5-O6-C7 4°; C5-O6-C7-C8 78°; O6-C7-C8-C9 -179° | 0.0
2: N4-C5-O6-C7 -1°; C5-O6-C7-C8 179°; O6-C7-C8-C9 -65° | 0.1
3: N4-C5-O6-C7 -2°; C5-O6-C7-C8 -80°; O6-C7-C8-C9 -61° | 2.6
4: N4-C5-O6-C7 0°; C5-O6-C7-C8 -180°; O6-C7-C8-C9 61° | 4.8
5: N4-C5-O6-C7 -2°; C5-O6-C7-C8 -80°; O6-C7-C8-C9 -61° | 9.1

c1cnnc(OCC2CCCCC2)c1

1: N4-C5-O6-C7 0°; C5-O6-C7-C8 179°; O6-C7-C8-C9 175°; C7 on C8 equatorial | 0.0
2: N4-C5-O6-C7 1°; C5-O6-C7-C8 178°; O6-C7-C8-C9 -62°; C7 on C8 equatorial | 1.4
3: N4-C5-O6-C7 0°; C5-O6-C7-C8 -103°; O6-C7-C8-C9 63°; C7 on C8 equatorial | 4.7
4: N4-C5-O6-C7 0°; C5-O6-C7-C8 -180°; O6-C7-C8-C9 -61°; C7 on C8 axial | 6.4
5: N4-C5-O6-C7 -1°; C5-O6-C7-C8 -82°; O6-C7-C8-C9 -60°; C7 on C8 axial | 7.8

c1cnnc(OC[C@@H]2CNSC2)c1

1: N4-C5-O6-C7 -7°; C5-O6-C7-C8 103°; O6-C7-C8-C9 -61° | 0.0
2: N4-C5-O6-C7 0°; C5-O6-C7-C8 -81°; O6-C7-C8-C9 -58° | 5.5
3: N4-C5-O6-C7 -1°; C5-O6-C7-C8 -178°; O6-C7-C8-C9 -62° | 5.5
4: N4-C5-O6-C7 -2°; C5-O6-C7-C8 -176°; O6-C7-C8-C9 -178° | 6.9

c1cnnc(SC[C@@H](Cc2c[nH]cn2)[C@@]23CCCC[C@H]2CCC3)c1

1: N4-C5-S6-C7 0°; C5-S6-C7-C8 178°; S6-C7-C8-C9 -48°; C7-C8-C9-C10 -60°; C8-C9-C10-C11 116°; C8 on C15 axial; C23 on C15 equatorial; C21 on C20 equatorial | 0.0
2: N4-C5-S6-C7 0°; C5-S6-C7-C8 84°; S6-C7-C8-C9 56°; C7-C8-C9-C10 33°; C8-C9-C10-C11 -111°; C8 on C15 axial; C23 on C15 equatorial; C21 on C20 equatorial | 2.1
3: N4-C5-S6-C7 3°; C5-S6-C7-C8 -103°; S6-C7-C8-C9 53°; C7-C8-C9-C10 -133°; C8-C9-C10-C11 -147°; C8 on C15 axial; C23 on C15 equatorial; C21 on C20 equatorial | 4.3
4: N4-C5-S6-C7 -3°; C5-S6-C7-C8 -100°; S6-C7-C8-C9 61°; C7-C8-C9-C10 -165°; C8-C9-C10-C11 79°; C8 on C15 axial; C23 on C15 equatorial; C21 on C20 equatorial | 7.3
5: N4-C5-S6-C7 2°; C5-S6-C7-C8 -173°; S6-C7-C8-C9 -51°; C7-C8-C9-C10 -55°; C8-C9-C10-C11 120°; C8 on C15 axial; C23 on C15 equatorial; C21 on C20 equatorial | 10.0